Conformers, computed (isolated molecules, atoms numbered as in the SMILES, hydrogens last, ±0.1 kcal/mol):

C[C@@H](CP(C)C)OC(=O)Cc1ccc(N)cc1

conformer: shape | ΔE (kcal/mol)
1: C1-C2-C3-P4 177°; C2-C3-P4-C5 173°; C1-C2-O7-C8 134°; C2-O7-C8-O9 1°; O7-C8-C10-C11 75° | 0.00
2: C1-C2-C3-P4 -72°; C2-C3-P4-C5 -175°; C1-C2-O7-C8 156°; C2-O7-C8-O9 2°; O7-C8-C10-C11 85° | 0.03
3: C1-C2-C3-P4 -65°; C2-C3-P4-C5 -174°; C1-C2-O7-C8 81°; C2-O7-C8-O9 5°; O7-C8-C10-C11 81° | 0.38
4: C1-C2-C3-P4 -66°; C2-C3-P4-C5 -70°; C1-C2-O7-C8 88°; C2-O7-C8-O9 -4°; O7-C8-C10-C11 -76° | 0.49
5: C1-C2-C3-P4 -178°; C2-C3-P4-C5 175°; C1-C2-O7-C8 81°; C2-O7-C8-O9 2°; O7-C8-C10-C11 65° | 0.76

C[C@@H](CS(C)(=O)=O)OC(=O)CC#N

1: C1-C2-C3-S4 179°; C2-C3-S4-C5 60°; C1-C2-O8-C9 137°; C2-O8-C9-O10 -11°; O8-C9-C11-C12 161° | 0.00
2: C1-C2-C3-S4 -173°; C2-C3-S4-C5 -91°; C1-C2-O8-C9 81°; C2-O8-C9-O10 -1°; O8-C9-C11-C12 -19° | 0.13
3: C1-C2-C3-S4 -89°; C2-C3-S4-C5 -76°; C1-C2-O8-C9 161°; C2-O8-C9-O10 1°; O8-C9-C11-C12 -177° | 1.33
4: C1-C2-C3-S4 -90°; C2-C3-S4-C5 -77°; C1-C2-O8-C9 160°; C2-O8-C9-O10 2°; O8-C9-C11-C12 24° | 1.38
5: C1-C2-C3-S4 -90°; C2-C3-S4-C5 -78°; C1-C2-O8-C9 160°; C2-O8-C9-O10 -2°; O8-C9-C11-C12 -75° | 1.44

C[C@@H](CS(C)(=O)=O)OC(=O)CC(C)(C)C

1: C1-C2-C3-S4 -89°; C2-C3-S4-C5 -76°; C1-C2-O8-C9 162°; C2-O8-C9-O10 0°; O8-C9-C11-C12 -96° | 0.00
2: C1-C2-C3-S4 -91°; C2-C3-S4-C5 -77°; C1-C2-O8-C9 161°; C2-O8-C9-O10 3°; O8-C9-C11-C12 102° | 0.01
3: C1-C2-C3-S4 -180°; C2-C3-S4-C5 59°; C1-C2-O8-C9 137°; C2-O8-C9-O10 -9°; O8-C9-C11-C12 177° | 0.26
4: C1-C2-C3-S4 -179°; C2-C3-S4-C5 59°; C1-C2-O8-C9 135°; C2-O8-C9-O10 -6°; O8-C9-C11-C12 104° | 0.58
5: C1-C2-C3-S4 -89°; C2-C3-S4-C5 -76°; C1-C2-O8-C9 162°; C2-O8-C9-O10 -1°; O8-C9-C11-C12 146° | 0.67

C[C@@H](CS(C)(=O)=O)OC(=O)C[Si](C)(C)C

1: C1-C2-C3-S4 -90°; C2-C3-S4-C5 -77°; C1-C2-O8-C9 160°; C2-O8-C9-O10 3°; O8-C9-C11-Si12 94° | 0.00
2: C1-C2-C3-S4 -179°; C2-C3-S4-C5 59°; C1-C2-O8-C9 134°; C2-O8-C9-O10 -8°; O8-C9-C11-Si12 76° | 0.91
3: C1-C2-C3-S4 65°; C2-C3-S4-C5 71°; C1-C2-O8-C9 157°; C2-O8-C9-O10 3°; O8-C9-C11-Si12 79° | 2.04
4: C1-C2-C3-S4 57°; C2-C3-S4-C5 64°; C1-C2-O8-C9 85°; C2-O8-C9-O10 0°; O8-C9-C11-Si12 -90° | 2.20
5: C1-C2-C3-S4 -89°; C2-C3-S4-C5 -76°; C1-C2-O8-C9 161°; C2-O8-C9-O10 2°; O8-C9-C11-Si12 -175° | 2.50